# Geometry and vibrations of CS(=O)(=O)[C@H]1CN(C(=O)O)[C@@](Cl)(C=O)C1, C7H10ClNO5S, computed (isolated molecules, Å, at the energy minimum)

25
CS(=O)(=O)[C@H]1CN(C(=O)O)[C@@](Cl)(C=O)C1
H -0.914 -1.571 -0.272
C 0.843 -0.333 -0.622
S 0.318 -1.756 1.711
H 0.379 -3.760 0.470
C 0.143 0.808 -1.347
H 1.257 -1.060 -1.315
Cl -0.763 0.154 -2.785
C -1.046 0.360 0.716
O 2.040 2.241 -1.208
C 1.104 -3.186 1.040
O -2.174 2.796 0.497
H -2.113 0.171 0.792
H 1.635 0.103 -0.012
C -0.266 -0.884 0.271
C 1.112 1.883 -1.879
H -2.514 3.682 0.330
O -0.841 -2.176 2.442
H 1.447 -3.758 1.899
H 1.950 -2.881 0.430
O -1.081 3.284 -1.422
H 0.913 2.249 -2.893
C -1.319 2.533 -0.506
N -0.744 1.311 -0.356
H -0.684 0.742 1.670
O 1.318 -0.950 2.347

Vibrational wavenumbers, cm⁻¹: 33, 54, 66, 75, 102, 112, 142, 180, 196, 204, 221, 254, 302, 316, 342, 375, 386, 414, 476, 497, 533, 546, 559, 596, 668, 742, 758, 782, 790, 835, 927, 953, 956, 971, 990, 1024, 1085, 1108, 1144, 1183, 1184, 1208, 1230, 1254, 1277, 1312, 1321, 1343, 1354, 1381, 1390, 1403, 1461, 1463, 1483, 1493, 1526, 1783, 1796, 3040, 3061, 3071, 3073, 3094, 3142, 3152, 3167, 3175, 3806
Zero-point energy: 4.981 eV
Entropy at 298.15 K (vibrations below 60 cm^-1 counted as 60): 524.3 J/(mol K)
Rotational constants (GHz): 0.784, 0.329, 0.298